Deprotonation enthalpy by substituent (calculated, gas phase, 298.15 K, from a machine-learned potential, ±2 kJ/mol)

substituent,molecule,product,deprotonation enthalpy (kJ/mol)
formyl,O=CC(O)C(=O)OCC(F)(F)F,O=C[C-](O)C(=O)OCC(F)(F)F,1373
nitro,O=C(OCC(F)(F)F)C(O)[N+](=O)[O-],O=C(OCC(F)(F)F)[C-](O)[N+](=O)[O-],1377
cyano,N#CC(O)C(=O)OCC(F)(F)F,N#C[C-](O)C(=O)OCC(F)(F)F,1388
carboxy,O=C(O)C(O)C(=O)OCC(F)(F)F,O=C(O)[C-](O)C(=O)OCC(F)(F)F,1403
carbamoyl,NC(=O)C(O)C(=O)OCC(F)(F)F,NC(=O)[C-](O)C(=O)OCC(F)(F)F,1408
methylsulfonyl,CS(=O)(=O)C(O)C(=O)OCC(F)(F)F,CS(=O)(=O)[C-](O)C(=O)OCC(F)(F)F,1424
methoxycarbonyl,COC(=O)C(O)C(=O)OCC(F)(F)F,COC(=O)[C-](O)C(=O)OCC(F)(F)F,1424
vinyl,C=CC(O)C(=O)OCC(F)(F)F,C=C[C-](O)C(=O)OCC(F)(F)F,1443
trifluoromethyl,O=C(OCC(F)(F)F)C(O)C(F)(F)F,O=C(OCC(F)(F)F)[C-](O)C(F)(F)F,1444
phenyl,O=C(OCC(F)(F)F)C(O)c1ccccc1,O=C(OCC(F)(F)F)[C-](O)c1ccccc1,1444
ethynyl,C#CC(O)C(=O)OCC(F)(F)F,C#C[C-](O)C(=O)OCC(F)(F)F,1446
acetamido,CC(=O)NC(O)C(=O)OCC(F)(F)F,CC(=O)N[C-](O)C(=O)OCC(F)(F)F,1469
methylthio,CSC(O)C(=O)OCC(F)(F)F,CS[C-](O)C(=O)OCC(F)(F)F,1472
mercapto,O=C(OCC(F)(F)F)C(O)S,O=C(OCC(F)(F)F)[C-](O)S,1479
hydroxymethyl,O=C(OCC(F)(F)F)C(O)CO,O=C(OCC(F)(F)F)[C-](O)CO,1486
bromo,O=C(OCC(F)(F)F)C(O)Br,O=C(OCC(F)(F)F)[C-](O)Br,1493
aminomethyl,NCC(O)C(=O)OCC(F)(F)F,NC[C-](O)C(=O)OCC(F)(F)F,1498
benzyl,O=C(OCC(F)(F)F)C(O)Cc1ccccc1,O=C(OCC(F)(F)F)[C-](O)Cc1ccccc1,1499
acetoxy,CC(=O)OC(O)C(=O)OCC(F)(F)F,CC(=O)O[C-](O)C(=O)OCC(F)(F)F,1500
chloro,O=C(OCC(F)(F)F)C(O)Cl,O=C(OCC(F)(F)F)[C-](O)Cl,1501
cyclopropyl,O=C(OCC(F)(F)F)C(O)C1CC1,O=C(OCC(F)(F)F)[C-](O)C1CC1,1501
H,O=C(CO)OCC(F)(F)F,O=C([CH-]O)OCC(F)(F)F,1506
ethyl,CCC(O)C(=O)OCC(F)(F)F,CC[C-](O)C(=O)OCC(F)(F)F,1507
methyl,CC(O)C(=O)OCC(F)(F)F,C[C-](O)C(=O)OCC(F)(F)F,1508
isopropyl,CC(C)C(O)C(=O)OCC(F)(F)F,CC(C)[C-](O)C(=O)OCC(F)(F)F,1509
tert-butyl,CC(C)(C)C(O)C(=O)OCC(F)(F)F,CC(C)(C)[C-](O)C(=O)OCC(F)(F)F,1513
dimethylamino,CN(C)C(O)C(=O)OCC(F)(F)F,CN(C)[C-](O)C(=O)OCC(F)(F)F,1516
amino,NC(O)C(=O)OCC(F)(F)F,N[C-](O)C(=O)OCC(F)(F)F,1520
methoxy,COC(O)C(=O)OCC(F)(F)F,CO[C-](O)C(=O)OCC(F)(F)F,1528
fluoro,O=C(OCC(F)(F)F)C(O)F,O=C(OCC(F)(F)F)[C-](O)F,1529
hydroxy,O=C(OCC(F)(F)F)C(O)O,O=C(OCC(F)(F)F)[C-](O)O,1530